# Reaction enthalpies from bond strengths, computed (gas phase, 298.15 K, bond dissociation enthalpies in kJ/mol, machine-learned potential, ±2 kJ/mol)

CC(C)(C)c1cccc(Br)n1 + hydrogen chloride, Cl -> CC(C)(C)Cl + 2-bromopyridine, Brc1ccccn1
Broken: C-C in CC(C)(C)c1cccc(Br)n1 409.0, Cl-H in hydrogen chloride, Cl 431.1
Formed: C-Cl in CC(C)(C)Cl 357.3, C-H in 2-bromopyridine, Brc1ccccn1 453.4
ΔH = 840.1 - 810.7 = 29.4 kJ/mol